## Computed electron affinities of radicals (isolated molecules, 298.15 K, machine-learned potential, ±2 kJ/mol)

| radical | anion | electron affinity (kJ/mol) |
| --- | --- | --- |
| Nc1ncccc1N[O] | Nc1ncccc1N[O-] | 121 |
| Nc1ncccc1[N]O | Nc1ncccc1[N-]O | 141 |
| Nc1ncncc1N[O] | Nc1ncncc1N[O-] | 144 |
| [NH]c1coc(CCO)n1 | [NH-]c1coc(CCO)n1 | 148 |
| [NH]c1n[nH]nc1N | [NH-]c1n[nH]nc1N | 155 |
| Nc1ncncc1[N]O | Nc1ncncc1[N-]O | 160 |
| Nc1nccc(N[O])n1 | Nc1nccc(N[O-])n1 | 161 |
| Nc1ncnc(N[O])n1 | Nc1ncnc(N[O-])n1 | 171 |
| [NH]c1conn1 | [NH-]c1conn1 | 173 |
| [NH]c1ncccc1NO | [NH-]c1ncccc1NO | 182 |
| [NH]c1csnn1 | [NH-]c1csnn1 | 192 |
| Nc1coc(CC[O])n1 | Nc1coc(CC[O-])n1 | 203 |
| [NH]c1ncc(F)s1 | [NH-]c1ncc(F)s1 | 205 |
| Nc1nccc([N]O)n1 | Nc1nccc([N-]O)n1 | 214 |
| [NH]c1cnsn1 | [NH-]c1cnsn1 | 217 |
| Nc1ncnc([N]O)n1 | Nc1ncnc([N-]O)n1 | 236 |
| NC1=NC=N[N]1 | Nc1ncn[n-]1 | 251 |
| [NH]c1nccnc1Cl | [NH-]c1nccnc1Cl | 254 |
| [NH]c1nccc(NO)n1 | [NH-]c1nccc(NO)n1 | 263 |
| [NH]c1ncnc(NO)n1 | [NH-]c1ncnc(NO)n1 | 327 |